## Isomers, computed (isolated molecules, 298.15 K, machine-learned potential, ±1.2 kJ/mol)

### C13H17N3O4

isomer: relative enthalpy (kJ/mol)
- O=C[C@@]1(C(=O)O)CCC[C@]2(Nc3cc[nH]n3)OCC[C@@H]21: 0
- O=C[C@@]1(C(=O)O)CCC[C@@]2(Nc3cc[nH]n3)OCC[C@@H]12: 5
- O=C[C@@]1(C(=O)O)CCC[C@]2(Nc3cc[nH]n3)OCC[C@H]21: 15
- O=C[C@@]1(C(=O)O)CCC[C@@]2(Nc3cc[nH]n3)OCC[C@H]12: 17

### C12H22N2O3S

- CN[C@@]12CC[C@@H](/C=N\O)O[C@@]1(C)SC[C@H](OC)C2: 0
- CN[C@@]12CC[C@@H](/C=N/O)O[C@]1(C)SC[C@H](OC)C2: 3
- CN[C@@]12CC[C@@H](/C=N\O)O[C@]1(C)SC[C@H](OC)C2: 5
- CN[C@@]12CC[C@H](/C=N/O)O[C@@]1(C)SC[C@@H](OC)C2: 15

### C14H28O3Si

- C=C[C@@H]1C[C@@H](C(C)C)C[C@H]([Si@](C)(CO)COC)O1: 0
- C=C[C@@H]1C[C@@H](C(C)C)C[C@@H]([Si@@](C)(CO)COC)O1: 0
- C=C[C@@H]1C[C@@H](C(C)C)C[C@H]([Si@@](C)(CO)COC)O1: 2
- C=C[C@@H]1C[C@H](C(C)C)C[C@@H]([Si@](C)(CO)COC)O1: 4